Computed proton affinities (isolated molecules, 298.15 K, from a machine-learned potential, ±2 kJ/mol)

**COC(=O)c1nccc(S(C)(=O)=O)n1**

ion formed,atom,proton affinity (kJ/mol)
COC(=O)c1nc(S(C)(=O)=O)cc[nH+]1,N,883
COC(=O)c1nccc(S(C)(=O)=O)[nH+]1,N,881
COC(=[OH+])c1nccc(S(C)(=O)=O)n1,O,845
COC(=O)c1nccc(S(C)(=O)=[OH+])n1,O,813
C[OH+]C(=O)c1nccc(S(C)(=O)=O)n1,O,770

**COC(=O)c1nccc(S)n1**

ion formed,atom,proton affinity (kJ/mol)
COC(=O)c1nc(S)cc[nH+]1,N,930
COC(=O)c1nccc(S)[nH+]1,N,909
COC(=[OH+])c1nccc(S)n1,O,876
COC(=O)c1nccc([SH2+])n1,S,741